Calculated proton affinities of NNc1ccccn1 (gas phase, 298.15 K, from a machine-learned potential, ±1.9 kJ/mol)

| ion formed | atom | proton affinity (kJ/mol) |
| --- | --- | --- |
| NNc1cccc[nH+]1 | N | 976.2 |
| [NH3+]Nc1ccccn1 | N | 909.6 |
| N[NH2+]c1ccccn1 | N | 879.4 |